**Electron affinities of radicals, calculated (isolated molecules, 298.15 K, ±2 kJ/mol)**

radical,anion,electron affinity (kJ/mol)
[O]CNS(=O)(=O)CC(=O)O,O=C(O)CS(=O)(=O)NC[O-],304
O=C(O)[CH]S(=O)(=O)NCC1CC1,O=C(O)[CH-]S(=O)(=O)NCC1CC1,317
O=C(O)[CH]S(=O)(=O)NCO,O=C(O)[CH-]S(=O)(=O)NCO,318
O=C(O)CS(=O)(=O)[N]CC1CC1,O=C(O)CS(=O)(=O)[N-]CC1CC1,319
O=C(O)[CH]S(=O)(=O)NCBr,O=C(O)[CH-]S(=O)(=O)NCBr,328
O=C(O)CS(=O)(=O)[N]CO,O=C(O)CS(=O)(=O)[N-]CO,395
[O]C(=O)CS(=O)(=O)NCC1CC1,O=C([O-])CS(=O)(=O)NCC1CC1,427
[O]C(=O)CS(=O)(=O)NCBr,O=C([O-])CS(=O)(=O)NCBr,447
[O]C(=O)CS(=O)(=O)NCO,O=C([O-])CS(=O)(=O)NCO,451